## Reaction enthalpies from bond strengths, calculated (isolated molecules, 298.15 K, bond dissociation enthalpies in kJ/mol, ±1.9 kJ/mol)

O=CCPO + OO → OCPO + O=CO: ΔH -279 kJ/mol
  broken: C-C in O=CCPO 339, O-O in OO 210
  formed: C-O in OCPO 371, C-O in O=CO 457

O=[N+]([O-])PCCCl + Br → ClCCPBr + O=[NH+][O-]: ΔH -22 kJ/mol
  broken: P-N in O=[N+]([O-])PCCCl 195, Br-H in Br 365
  formed: P-Br in ClCCPBr 288, N-H in O=[NH+][O-] 294

OCCP + ClCl → Cl + OCC(P)Cl: ΔH -123 kJ/mol
  broken: H-C in OCCP 407, Cl-Cl in ClCl 242
  formed: H-Cl in Cl 431, C-Cl in OCC(P)Cl 341

OCCPC1CCC1 + [H][H] → OCCP + C1CCC1: ΔH -22 kJ/mol
  broken: P-C in OCCPC1CCC1 304, H-H in [H][H] 435
  formed: P-H in OCCP 343, C-H in C1CCC1 418

OCP + O → OCPO + [H][H]: ΔH 3 kJ/mol
  broken: P-H in OCP 344, O-H in O 496
  formed: P-O in OCPO 402, H-H in [H][H] 435

OCPCCF + CCl → C + OCPC(Cl)CF: ΔH -10 kJ/mol
  broken: H-C in OCPCCF 397, C-Cl in CCl 350
  formed: H-C in C 438, C-Cl in OCPC(Cl)CF 319